Bond lengths and angles (calculated, gas phase, atoms numbered as in the SMILES, hydrogens last)

**Brc1oncc1CCc1cnon1**

{"bond": "Br1-C2", "length_angstrom": 1.847}
{"bond": "C2:O3", "length_angstrom": 1.338}
{"bond": "O3:N4", "length_angstrom": 1.398}
{"bond": "N4:C5", "length_angstrom": 1.308}
{"bond": "C5:C6", "length_angstrom": 1.423}
{"bond": "C6-C7", "length_angstrom": 1.490}
{"bond": "C7-C8", "length_angstrom": 1.538}
{"bond": "C8-C9", "length_angstrom": 1.490}
{"bond": "C9:C10", "length_angstrom": 1.422}
{"bond": "C10:N11", "length_angstrom": 1.301}
{"bond": "N11:O12", "length_angstrom": 1.367}
{"bond": "O12:N13", "length_angstrom": 1.368}
{"bond": "C6:C2", "length_angstrom": 1.358}
{"bond": "N13:C9", "length_angstrom": 1.304}
{"bond": "C5-H14", "length_angstrom": 1.078}
{"bond": "C7-H15", "length_angstrom": 1.090}
{"bond": "C7-H16", "length_angstrom": 1.090}
{"bond": "C8-H17", "length_angstrom": 1.088}
{"bond": "C8-H18", "length_angstrom": 1.091}
{"bond": "C10-H19", "length_angstrom": 1.076}

{"angle": "Br1-C2-O3", "value_degrees": 117.1}
{"angle": "Br1-C2-C6", "value_degrees": 130.9}
{"angle": "O3-C2-C6", "value_degrees": 112.0}
{"angle": "C2-O3-N4", "value_degrees": 107.9}
{"angle": "O3-N4-C5", "value_degrees": 105.4}
{"angle": "N4-C5-C6", "value_degrees": 113.0}
{"angle": "C5-C6-C7", "value_degrees": 129.2}
{"angle": "C5-C6-C2", "value_degrees": 101.7}
{"angle": "C7-C6-C2", "value_degrees": 129.0}
{"angle": "C6-C7-C8", "value_degrees": 112.5}
{"angle": "C7-C8-C9", "value_degrees": 111.6}
{"angle": "C8-C9-C10", "value_degrees": 130.0}
{"angle": "C8-C9-N13", "value_degrees": 122.0}
{"angle": "C10-C9-N13", "value_degrees": 108.0}

**C=C[C@@H]1C[C@@H]1F**

{"bond": "C1=C2", "length_angstrom": 1.333}
{"bond": "C2-C3", "length_angstrom": 1.472}
{"bond": "C3-C4", "length_angstrom": 1.526}
{"bond": "C4-C5", "length_angstrom": 1.481}
{"bond": "C5-F6", "length_angstrom": 1.367}
{"bond": "C5-C3", "length_angstrom": 1.497}
{"bond": "C1-H7", "length_angstrom": 1.082}
{"bond": "C1-H8", "length_angstrom": 1.080}
{"bond": "C2-H9", "length_angstrom": 1.083}
{"bond": "C3-H10", "length_angstrom": 1.081}
{"bond": "C4-H11", "length_angstrom": 1.079}
{"bond": "C4-H12", "length_angstrom": 1.080}
{"bond": "C5-H13", "length_angstrom": 1.079}

{"angle": "C1-C2-C3", "value_degrees": 123.7}
{"angle": "C2-C3-C4", "value_degrees": 118.7}
{"angle": "C2-C3-C5", "value_degrees": 119.7}
{"angle": "C4-C3-C5", "value_degrees": 58.6}
{"angle": "C3-C4-C5", "value_degrees": 59.7}
{"angle": "C4-C5-F6", "value_degrees": 117.1}
{"angle": "C4-C5-C3", "value_degrees": 61.7}
{"angle": "F6-C5-C3", "value_degrees": 117.5}